**Electron affinities of radicals, calculated (gas phase, 298.15 K, ±3 kJ/mol)**

{"radical": "COCC(=O)Nc1cccc(C[NH])c1", "anion": "COCC(=O)Nc1cccc(C[NH-])c1", "electron_affinity_kj_per_mol": 111.9}
{"radical": "CO[CH]C(=O)Nc1cccc(C2CC2)c1", "anion": "CO[CH-]C(=O)Nc1cccc(C2CC2)c1", "electron_affinity_kj_per_mol": 138.5}
{"radical": "CO[CH]C(=O)Nc1cccc(C)c1", "anion": "CO[CH-]C(=O)Nc1cccc(C)c1", "electron_affinity_kj_per_mol": 140.5}
{"radical": "CO[CH]C(=O)Nc1cccc(CN)c1", "anion": "CO[CH-]C(=O)Nc1cccc(CN)c1", "electron_affinity_kj_per_mol": 148.6}
{"radical": "COC(=O)c1cccc(NC(=O)[CH]N)c1", "anion": "COC(=O)c1cccc(NC(=O)[CH-]N)c1", "electron_affinity_kj_per_mol": 154.5}
{"radical": "CO[CH]C(=O)Nc1cccc(C(=O)OC)c1", "anion": "CO[CH-]C(=O)Nc1cccc(C(=O)OC)c1", "electron_affinity_kj_per_mol": 156.2}
{"radical": "CO[CH]C(=O)Nc1cccc(Br)c1", "anion": "CO[CH-]C(=O)Nc1cccc(Br)c1", "electron_affinity_kj_per_mol": 162.2}
{"radical": "CO[CH]C(=O)Nc1cccc(C(C)=O)c1", "anion": "CO[CH-]C(=O)Nc1cccc(C(C)=O)c1", "electron_affinity_kj_per_mol": 165.7}
{"radical": "CO[CH]C(=O)Nc1cccc(C#N)c1", "anion": "CO[CH-]C(=O)Nc1cccc(C#N)c1", "electron_affinity_kj_per_mol": 178.1}
{"radical": "COC(=O)c1cccc(NC(=O)[CH]NC(C)=O)c1", "anion": "COC(=O)c1cccc(NC(=O)[CH-]NC(C)=O)c1", "electron_affinity_kj_per_mol": 188.4}
{"radical": "[CH2]C(=O)c1cccc(NC(=O)COC)c1", "anion": "[CH2-]C(=O)c1cccc(NC(=O)COC)c1", "electron_affinity_kj_per_mol": 212.1}
{"radical": "COC(=O)c1cccc(NC(=O)[CH]Cl)c1", "anion": "COC(=O)c1cccc(NC(=O)[CH-]Cl)c1", "electron_affinity_kj_per_mol": 213.5}
{"radical": "COC(=O)c1cccc(NC(=O)[CH]SC)c1", "anion": "COC(=O)c1cccc(NC(=O)[CH-]SC)c1", "electron_affinity_kj_per_mol": 214.8}
{"radical": "[CH2]C(=O)NCC(=O)Nc1cccc(C(=O)OC)c1", "anion": "[CH2-]C(=O)NCC(=O)Nc1cccc(C(=O)OC)c1", "electron_affinity_kj_per_mol": 232.0}
{"radical": "COCC(=O)[N]c1cccc(C)c1", "anion": "COCC(=O)[N-]c1cccc(C)c1", "electron_affinity_kj_per_mol": 269.5}
{"radical": "COCC(=O)[N]c1cccc(C2CC2)c1", "anion": "COCC(=O)[N-]c1cccc(C2CC2)c1", "electron_affinity_kj_per_mol": 270.1}
{"radical": "COCC(=O)[N]c1cccc(CN)c1", "anion": "COCC(=O)[N-]c1cccc(CN)c1", "electron_affinity_kj_per_mol": 278.4}
{"radical": "COC(=O)c1cccc([N]C(=O)CN)c1", "anion": "COC(=O)c1cccc([N-]C(=O)CN)c1", "electron_affinity_kj_per_mol": 291.5}
{"radical": "COC(=O)c1cccc([N]C(=O)CSC)c1", "anion": "COC(=O)c1cccc([N-]C(=O)CSC)c1", "electron_affinity_kj_per_mol": 294.4}
{"radical": "COCC(=O)[N]c1cccc(C(=O)OC)c1", "anion": "COCC(=O)[N-]c1cccc(C(=O)OC)c1", "electron_affinity_kj_per_mol": 295.7}
{"radical": "COCC(=O)[N]c1cccc(C(C)=O)c1", "anion": "COCC(=O)[N-]c1cccc(C(C)=O)c1", "electron_affinity_kj_per_mol": 302.7}
{"radical": "COC(=O)c1cccc([N]C(=O)CCl)c1", "anion": "COC(=O)c1cccc([N-]C(=O)CCl)c1", "electron_affinity_kj_per_mol": 306.1}
{"radical": "COCC(=O)[N]c1cccc(Br)c1", "anion": "COCC(=O)[N-]c1cccc(Br)c1", "electron_affinity_kj_per_mol": 311.1}
{"radical": "COC(=O)c1cccc([N]C(=O)CNC(C)=O)c1", "anion": "COC(=O)c1cccc([N-]C(=O)CNC(C)=O)c1", "electron_affinity_kj_per_mol": 325.1}
{"radical": "COCC(=O)[N]c1cccc(C#N)c1", "anion": "COCC(=O)[N-]c1cccc(C#N)c1", "electron_affinity_kj_per_mol": 325.6}
{"radical": "COC(=O)c1cccc(NC(=O)C[N]C(C)=O)c1", "anion": "COC(=O)c1cccc(NC(=O)C[N-]C(C)=O)c1", "electron_affinity_kj_per_mol": 346.9}